Calculated isomers (isolated molecules, 298.15 K)

C9H13BrN4O (±0.7 kcal/mol)

isomer,ΔH relative to the lowest isomer listed (kcal/mol)
CC(=O)N[C@@H](C)NCc1ccc(Br)nn1,31.9
CC(=O)Nc1cnc(N(C)CBr)cc1N,0.0
O=C(Nc1ccn[nH]1)N1CCC[C@@H](Br)C1,11.0

C12H14ClNO (±0.2 kcal/mol)

isomer,ΔH relative to the lowest isomer listed (kcal/mol)
C=C[C@@H](N/C=C/OC)c1ccc(Cl)cc1,2.1
C=C[C@@H](N/C=C\OC)c1ccc(Cl)cc1,0.0